Reaction energies, calculated (gas phase, 298.15 K, machine-learned potential, ±3 kJ/mol)

reaction	ΔH (kJ/mol)	Gibbs energy of reaction (kJ/mol)
COCc1conc1O + chlorine, ClCl = Oc1nocc1COCCl + hydrogen chloride, Cl	-132	-127
COCc1conc1O + methane, C = dimethyl ether, COC + Cc1conc1O	15	9
COCc1conc1O + chlorine, ClCl = COCc1c(O)noc1Cl + hydrogen chloride, Cl	-112	-108
COCc1conc1O + chlorine, ClCl = COC(Cl)c1conc1O + hydrogen chloride, Cl	-135	-131
COCc1conc1O + nitric acid, O[N+](=O)[O-] = COCc1c(O)noc1[N+](=O)[O-] + water, O	-98	-90
COCc1nn[nH]n1 + chlorine, ClCl = COC(Cl)c1nn[nH]n1 + hydrogen chloride, Cl	-126	-124
COCc1nn[nH]n1 + chlorine, ClCl = ClCOCc1nn[nH]n1 + hydrogen chloride, Cl	-133	-129
COCc1nnns1 + methane, C = dimethyl ether, COC + Cc1nnns1	15	7
COCc1nnns1 + chlorine, ClCl = ClCOCc1nnns1 + hydrogen chloride, Cl	-129	-124
COCc1nnns1 + chlorine, ClCl = COC(Cl)c1nnns1 + hydrogen chloride, Cl	-125	-121
COCn1ccnc1 + chlorine, ClCl = COCn1cnc(Cl)c1 + hydrogen chloride, Cl	-117	-114
COCn1ccnc1 + chlorine, ClCl = COC(Cl)n1ccnc1 + hydrogen chloride, Cl	-121	-118
COCn1ccnc1 + chlorine, ClCl = COCn1cncc1Cl + hydrogen chloride, Cl	-108	-105
COCn1ccnc1 + nitric acid, O[N+](=O)[O-] = COCn1cnc([N+](=O)[O-])c1 + water, O	-118	-112
COCn1ccnc1 + chlorine, ClCl = ClCOCn1ccnc1 + hydrogen chloride, Cl	-133	-129
COCn1ccnc1 + nitric acid, O[N+](=O)[O-] = COCn1cncc1[N+](=O)[O-] + water, O	-107	-99